Calculated bond lengths and angles (isolated molecules, atoms numbered as in the SMILES, hydrogens last):

O=C(/C=C/S)OCc1ccc(C(F)(F)F)cc1

bond: length (Å)
- O1=C2: 1.208
- C2-C3: 1.471
- C3=C4: 1.338
- C4-S5: 1.733
- C2-O6: 1.348
- O6-C7: 1.442
- C7-C8: 1.501
- C8:C9: 1.394
- C9:C10: 1.388
- C10:C11: 1.390
- C11-C12: 1.500
- C12-F13: 1.337
- C12-F14: 1.341
- C12-F15: 1.337
- C11:C16: 1.391
- C16:C17: 1.388
- C17:C8: 1.394

angle: value (degrees)
- O1-C2-C3: 125.8
- O1-C2-O6: 123.8
- C3-C2-O6: 110.4
- C2-C3-C4: 119.0
- C3-C4-S5: 127.6
- C2-O6-C7: 115.4
- O6-C7-C8: 111.1
- C7-C8-C9: 119.9
- C7-C8-C17: 120.7
- C9-C8-C17: 119.4
- C8-C9-C10: 120.6
- C9-C10-C11: 119.4
- C10-C11-C12: 119.9
- C10-C11-C16: 120.5

O=C(/C=C/S)OCc1ccc([N+](=O)[O-])cc1

bond: length (Å)
- O1=C2: 1.208
- C2-C3: 1.470
- C3=C4: 1.338
- C4-S5: 1.733
- C2-O6: 1.349
- O6-C7: 1.440
- C7-C8: 1.502
- C8:C9: 1.395
- C9:C10: 1.388
- C10:C11: 1.386
- C11-N12: 1.469
- N12=O13: 1.222
- N12-O14: 1.222
- C11:C15: 1.386
- C15:C16: 1.387
- C16:C8: 1.395

angle: value (degrees)
- O1-C2-C3: 125.9
- O1-C2-O6: 123.6
- C3-C2-O6: 110.4
- C2-C3-C4: 119.0
- C3-C4-S5: 127.6
- C2-O6-C7: 115.3
- O6-C7-C8: 111.0
- C7-C8-C9: 120.7
- C7-C8-C16: 119.7
- C9-C8-C16: 119.6
- C8-C9-C10: 120.4
- C9-C10-C11: 118.5
- C10-C11-N12: 118.8
- C10-C11-C15: 122.5

O=C(/C=C\S)OCc1ccc([N+](=O)[O-])cc1

bond: length (Å)
- O1=C2: 1.215
- C2-C3: 1.461
- C3=C4: 1.347
- C4-S5: 1.728
- C2-O6: 1.347
- O6-C7: 1.441
- C7-C8: 1.502
- C8:C9: 1.395
- C9:C10: 1.387
- C10:C11: 1.386
- C11-N12: 1.470
- N12=O13: 1.222
- N12-O14: 1.222
- C11:C15: 1.385
- C15:C16: 1.389
- C16:C8: 1.395

angle: value (degrees)
- O1-C2-C3: 126.7
- O1-C2-O6: 122.7
- C3-C2-O6: 110.6
- C2-C3-C4: 124.8
- C3-C4-S5: 130.3
- C2-O6-C7: 115.6
- O6-C7-C8: 111.1
- C7-C8-C9: 119.7
- C7-C8-C16: 120.7
- C9-C8-C16: 119.6
- C8-C9-C10: 120.8
- C9-C10-C11: 118.2
- C10-C11-N12: 118.7
- C10-C11-C15: 122.5

O=C(/C=C/S)OCc1ccco1

bond: length (Å)
- O1=C2: 1.208
- C2-C3: 1.472
- C3=C4: 1.338
- C4-S5: 1.734
- C2-O6: 1.348
- O6-C7: 1.444
- C7-C8: 1.479
- C8:C9: 1.357
- C9:C10: 1.430
- C10:C11: 1.355
- C11:O12: 1.357
- O12:C8: 1.366

angle: value (degrees)
- O1-C2-C3: 125.7
- O1-C2-O6: 123.8
- C3-C2-O6: 110.5
- C2-C3-C4: 119.0
- C3-C4-S5: 127.6
- C2-O6-C7: 114.7
- O6-C7-C8: 112.0
- C7-C8-C9: 133.2
- C7-C8-O12: 116.5
- C9-C8-O12: 110.2
- C8-C9-C10: 106.3
- C9-C10-C11: 106.0
- C10-C11-O12: 110.8
- C11-O12-C8: 106.7

O=C(/C=C\[N+](=O)[O-])OCBr

bond: length (Å)
- O1=C2: 1.195
- C2-C3: 1.493
- C3=C4: 1.326
- C4-N5: 1.455
- N5=O6: 1.222
- N5-O7: 1.222
- C2-O8: 1.349
- O8-C9: 1.406
- C9-Br10: 1.938

angle: value (degrees)
- O1-C2-C3: 123.6
- O1-C2-O8: 125.3
- C3-C2-O8: 110.9
- C2-C3-C4: 126.1
- C3-C4-N5: 122.0
- C4-N5-O6: 115.9
- C4-N5-O7: 118.5
- O6-N5-O7: 125.6
- C2-O8-C9: 115.0
- O8-C9-Br10: 111.3

O=C(/C=C/[N+](=O)[O-])OCCO

bond: length (Å)
- O1=C2: 1.203
- C2-C3: 1.484
- C3=C4: 1.327
- C4-N5: 1.457
- N5=O6: 1.221
- N5-O7: 1.224
- C2-O8: 1.338
- O8-C9: 1.443
- C9-C10: 1.505
- C10-O11: 1.412

angle: value (degrees)
- O1-C2-C3: 125.0
- O1-C2-O8: 124.5
- C3-C2-O8: 110.5
- C2-C3-C4: 119.0
- C3-C4-N5: 120.4
- C4-N5-O6: 118.8
- C4-N5-O7: 115.6
- O6-N5-O7: 125.6
- C2-O8-C9: 115.0
- O8-C9-C10: 106.3
- C9-C10-O11: 112.2